Bonds broken and formed (computed, gas phase, 298.15 K, bond dissociation enthalpies in kcal/mol, from a machine-learned potential, ±0.6 kcal/mol)

CC(=O)Nc1c[nH]cc1C(N)=O + water, O -> CC(=O)Nc1c[nH]cc1C(=O)O + ammonia, N: ΔH -0.1 kcal/mol
  broken: C-N in CC(=O)Nc1c[nH]cc1C(N)=O 98.7, O-H in water, O 118.6
  formed: C-O in CC(=O)Nc1c[nH]cc1C(=O)O 110.2, N-H in ammonia, N 107.2